**Reaction thermochemistry (calculated, isolated molecules, 298.15 K, ±0.5 to 1.3 kcal/mol)**

reaction	heat of reaction (kcal/mol)	ΔG (kcal/mol)
O=S(=O)(Nc1ccccc1)c1ccc(CNc2ncsc2Cl)nn1 + chlorine, ClCl -> O=S(=O)(Nc1ccccc1)c1ccc(C(Cl)Nc2ncsc2Cl)nn1 + hydrogen chloride, Cl	-25.6	-25.2
O=S(=O)(Nc1ccccc1)c1ccc(CNc2ncsc2Cl)nn1 + methane, C -> CNc1ncsc1Cl + Cc1ccc(S(=O)(=O)Nc2ccccc2)nn1	6.5	1.2
O=S(=O)(Nc1ccccc1)c1ccc(CNc2ncsc2Cl)nn1 + chlorine, ClCl -> O=S(=O)(Nc1cccc(Cl)c1)c1ccc(CNc2ncsc2Cl)nn1 + hydrogen chloride, Cl	-27.4	-26.5
O=S(=O)(Nc1ccccc1)c1ccc(CNc2ncsc2Cl)nn1 + nitric acid, O[N+](=O)[O-] -> O=[N+]([O-])c1ccccc1NS(=O)(=O)c1ccc(CNc2ncsc2Cl)nn1 + water, O	-24.6	-23.2
CC(=O)OC[N+](=O)[O-] + 3 hydrogen, [H][H] -> CC(=O)OCN + 2 water, O	-110.2	-107.3
CC(=O)OC[N+](=O)[O-] + methane, C -> ethane, CC + O=COC[N+](=O)[O-]	11.4	11.0
CC(=O)OC[N+](=O)[O-] + chlorine, ClCl -> CC(=O)OC(Cl)[N+](=O)[O-] + hydrogen chloride, Cl	-22.9	-22.4
CC(=O)OC[N+](=O)[O-] + water, O -> acetic acid, CC(=O)O + O=[N+]([O-])CO	0.2	-1.4
C=CCCC(O)(O)c1ccc([N+](=O)[O-])cc1 + hydrogen chloride, Cl -> O=[N+]([O-])c1ccc(C(O)(O)CCCCCl)cc1	-14.8	-3.2
C=CCCC(O)(O)c1ccc([N+](=O)[O-])cc1 + 1,3-butadiene, C=CC=C -> O=[N+]([O-])c1ccc(C(O)(O)CCC2CC=CCC2)cc1	-39.5	-23.9
C=CCCC(O)(O)c1ccc([N+](=O)[O-])cc1 + chlorine, ClCl -> C=CC(Cl)CC(O)(O)c1ccc([N+](=O)[O-])cc1 + hydrogen chloride, Cl	-30.5	-29.0
C=CCCC(O)(O)c1ccc([N+](=O)[O-])cc1 + chlorine, ClCl -> C=CCCC(O)(O)c1ccc([N+](=O)[O-])cc1Cl + hydrogen chloride, Cl	-25.3	-23.5
C=CCCC(=N)C(C)C + hydrogen bromide, Br -> CC(C)C(=N)CCCCBr	-17.9	-6.3
C=CCCC(=N)C(C)C + hydrogen, [H][H] -> C=CCCC(N)C(C)C	-20.3	-10.9
C=CCCC(=N)C(C)C + water, O -> CC(C)C(=N)CCCCO	-12.1	1.0
C=CCCC(=N)C(C)C + hydrogen chloride, Cl -> CC(C)C(=N)CCCCCl	-16.0	-4.6
O=C1CC(c2ccccc2)CN1[N+](=O)[O-] + chlorine, ClCl -> O=C1CC(Cl)(c2ccccc2)CN1[N+](=O)[O-] + hydrogen chloride, Cl	-28.1	-27.3
O=C1CC(c2ccccc2)CN1[N+](=O)[O-] + nitric acid, O[N+](=O)[O-] -> O=C1CC(c2cccc([N+](=O)[O-])c2)CN1[N+](=O)[O-] + water, O	-29.2	-27.6
O=C1CC(c2ccccc2)CN1[N+](=O)[O-] + chlorine, ClCl -> O=C1CC(c2ccc(Cl)cc2)CN1[N+](=O)[O-] + hydrogen chloride, Cl	-28.8	-28.2
O=C1CC(c2ccccc2)CN1[N+](=O)[O-] + chlorine, ClCl -> O=C1C(Cl)C(c2ccccc2)CN1[N+](=O)[O-] + hydrogen chloride, Cl	-25.4	-24.6
O=CCOC(=O)C(O)CO + hydrogen peroxide, OO -> O=C(O)COC(=O)C(O)CO + water, O	-87.9	-87.4
O=CCOC(=O)C(O)CO + hydroxylamine, NO -> O=C(OCC=NO)C(O)CO + water, O	-12.6	-11.3
O=CCOC(=O)C(O)CO + hydrogen cyanide, C#N -> N#CC(O)COC(=O)C(O)CO	-17.2	-5.8
O=CCOC(=O)C(O)CO -> O=CCOC(=O)C=CO + water, O	-0.7	-12.5
C=CC(C#CC)OCC=CCC(C)=O + hydrogen bromide, Br -> C=CC(C#CC)OCC(Br)CCC(C)=O	-18.9	-8.1
C=CC(C#CC)OCC=CCC(C)=O + hydrogen, [H][H] -> C=CC(C#CC)OCCCCC(C)=O	-29.6	-20.4
C=CC(C#CC)OCC=CCC(C)=O + hydrogen chloride, Cl -> CC#CC(CCCl)OCC=CCC(C)=O	-16.6	-6.0
C=CC(C#CC)OCC=CCC(C)=O + 1,3-butadiene, C=CC=C -> CC#CC(OCC=CCC(C)=O)C1CC=CCC1	-42.0	-27.4
C=C(C)CC(O)C(O)[Si](C)(C)C + chlorine, ClCl -> C=C(C)CC(O)(Cl)C(O)[Si](C)(C)C + hydrogen chloride, Cl	-31.8	-30.1
C=C(C)CC(O)C(O)[Si](C)(C)C -> C=C(C)CC(=O)C(O)[Si](C)(C)C + hydrogen, [H][H]	12.0	3.3
C=C(C)CC(O)C(O)[Si](C)(C)C + water, O -> CC(C)(O)CC(O)C(O)[Si](C)(C)C	-13.7	-1.3
C=C(C)CC(O)C(O)[Si](C)(C)C -> C=C(C)CC=C(O)[Si](C)(C)C + water, O	4.7	-6.8
O=CC1CCCC(O)N1 -> O=CC1CCC=CN1 + water, O	11.0	-0.8
O=CC1CCCC(O)N1 + water, O -> OC1CCCC(C(O)O)N1	-10.6	1.1
O=CC1CCCC(O)N1 + chlorine, ClCl -> O=CC1(Cl)CCCC(O)N1 + hydrogen chloride, Cl	-35.8	-35.0
O=CC1CCCC(O)N1 + methylamine, CN -> CN=CC1CCCC(O)N1 + water, O	-4.5	-3.3
C#Cc1cccc(Cl)n1 + nitric acid, O[N+](=O)[O-] -> C#Cc1nc(Cl)ccc1[N+](=O)[O-] + water, O	-22.6	-21.3
C#Cc1cccc(Cl)n1 + chlorine, ClCl -> C#Cc1ccc(Cl)c(Cl)n1 + hydrogen chloride, Cl	-26.3	-25.8
C#Cc1cccc(Cl)n1 + nitric acid, O[N+](=O)[O-] -> C#Cc1ccc([N+](=O)[O-])c(Cl)n1 + water, O	-21.1	-19.9
C#Cc1cccc(Cl)n1 + hydrogen, [H][H] -> C=Cc1cccc(Cl)n1	-44.8	-35.9
NCCOC(=O)C(O)Cc1ccccc1 + water, O -> ethanolamine, NCCO + O=C(O)C(O)Cc1ccccc1	3.6	2.0
NCCOC(=O)C(O)Cc1ccccc1 + methane, C -> ethylamine, CCN + COC(=O)C(O)Cc1ccccc1	5.8	3.3
NCCOC(=O)C(O)Cc1ccccc1 + nitric acid, O[N+](=O)[O-] -> NCCOC(=O)C(O)Cc1ccccc1[N+](=O)[O-] + water, O	-28.1	-26.5
NCCOC(=O)C(O)Cc1ccccc1 + chlorine, ClCl -> NCCOC(=O)C(O)Cc1cccc(Cl)c1 + hydrogen chloride, Cl	-29.7	-28.9
O=C(O)Cc1cccc(COc2ccccc2)c1 + methane, C -> anisole, COc1ccccc1 + Cc1cccc(CC(=O)O)c1	4.7	0.8
O=C(O)Cc1cccc(COc2ccccc2)c1 + chlorine, ClCl -> O=C(O)Cc1cc(COc2ccccc2)ccc1Cl + hydrogen chloride, Cl	-29.7	-28.9
O=C(O)Cc1cccc(COc2ccccc2)c1 + chlorine, ClCl -> O=C(O)Cc1cccc(C(Cl)Oc2ccccc2)c1 + hydrogen chloride, Cl	-30.6	-30.2
O=C(O)Cc1cccc(COc2ccccc2)c1 + methanol, CO -> COC(=O)Cc1cccc(COc2ccccc2)c1 + water, O	-6.3	-4.8